# Bond dissociation enthalpies of NS(=O)(=O)C1COCN1 (computed, gas phase, 298.15 K, ±0.5 kcal/mol)

bond: radicals formed | bond dissociation enthalpy (kcal/mol)
N-S: amino radical, [NH2] + O=[S](=O)C1COCN1 | 75.8
C-S: N[S](=O)=O + [CH]1COCN1 | 70.6
N-H: [NH]S(=O)(=O)C1COCN1 + hydrogen atom, [H] | 107.2
C-H: NS(=O)(=O)[C]1COCN1 + hydrogen atom, [H] | 93.5
C-H: NS(=O)(=O)C1[CH]OCN1 + hydrogen atom, [H] | 93.8
C-H: NS(=O)(=O)C1CO[CH]N1 + hydrogen atom, [H] | 95.3
N-H: NS(=O)(=O)C1COC[N]1 + hydrogen atom, [H] | 95.0